Enthalpies of isomers (computed, isolated molecules, 298.15 K)

C9H18F2Si (±0.2 kcal/mol)

isomer: enthalpy above the lowest of these (kcal/mol)
C[Si](C)(C)[C@@H]1CCC[C@H]1C(F)F: 0.0
C[Si](C)(C)[C@@H]1CCC[C@@H]1C(F)F: 2.5

C6H7FO (±0.4 kcal/mol)

CC#C/C=C/OCF: 0.0
C#CCO/C=C/CF: 13.4
CC#CCO/C=C\F: 13.8

C6H13NOS (±0.19 kcal/mol)

CN(C)[C@@H]1CO[C@H](S)C1: 0.0
CN(C)[C@@H]1CO[C@@H](S)C1: 0.0

C9H16O2 (±0.2 kcal/mol)

CC(=O)[C@@H]1C[C@H](C(C)C)CO1: 0.0
CC(=O)[C@@H]1C[C@@H](C(C)C)CO1: 0.0

C4H8 (±0.2 kcal/mol)

C=C(C)C: 0.0
C/C=C/C: 1.4
C=CCC: 4.0
CC1CC1: 10.1
C1CCC1: 10.5

C7H6ClNO2 (±0.5 kcal/mol)

CC(=O)Oc1cc(Cl)ccn1: 0.0
CC(=O)Oc1ccc(Cl)cn1: 0.9
CC(=O)Oc1ncccc1Cl: 1.1
CC(=O)Oc1ccnc(Cl)c1: 1.9
COC(=O)c1ccc(Cl)nc1: 2.0
COC(=O)c1ccnc(Cl)c1: 2.9
CC(=O)Oc1cccnc1Cl: 3.3
COC(=O)c1cc(Cl)ccn1: 5.4
COC(=O)c1cccnc1Cl: 7.1
COC(=O)c1ncccc1Cl: 10.5
Cc1ccc([N+](=O)[O-])c(Cl)c1: 68.3